Geometry and vibrations of c1snc2c1[C@H](NC[C@@]13CCCC[C@H]1SCC3)CC2, C15H22N2S2, calculated (gas phase, Å, at the energy minimum):

Frequencies (harmonic, cm-1): 12, 23, 64, 67, 121, 127, 155, 166, 208, 232, 244, 267, 287, 335, 355, 371, 396, 423, 438, 448, 478, 500, 518, 544, 567, 575, 657, 688, 697, 738, 747, 776, 786, 799, 808, 820, 825, 841, 849, 854, 885, 914, 920, 936, 950, 966, 991, 1001, 1002, 1022, 1032, 1075, 1087, 1103, 1108, 1111, 1127, 1136, 1154, 1162, 1170, 1192, 1205, 1216, 1235, 1252, 1262, 1273, 1281, 1290, 1298, 1308, 1333, 1335, 1338, 1349, 1362, 1374, 1375, 1385, 1397, 1413, 1415, 1461, 1479, 1484, 1487, 1492, 1495, 1500, 1504, 1510, 1518, 1538, 1586, 3006, 3011, 3019, 3023, 3032, 3041, 3046, 3048, 3061, 3062, 3068, 3072, 3077, 3078, 3082, 3094, 3108, 3116, 3127, 3127, 3235, 3484
Zero-point energy: 222.5 kcal/mol
Entropy at 298.15 K (vibrations below 60 cm^-1 counted as 60): 547.2 J/(mol K)
Rotational constants (GHz): 0.545, 0.201, 0.175

41
C15H22N2S2
S 1.3835 -0.7681 3.4148
H 4.1069 0.0458 0.0084
C -2.3823 0.4520 -0.2075
N -1.2915 -0.5193 -0.0992
H 1.4552 0.8964 -1.2298
H -2.7613 0.6294 0.7989
H 2.3934 -1.9326 -0.5387
H -2.4911 -0.3322 -3.0934
H -4.0017 0.5600 -3.1959
H -0.7834 -1.7591 3.0449
H 2.7506 0.0153 -2.0012
H 1.8821 1.5535 1.4654
H -0.3860 -2.7449 0.9032
C -0.2047 -0.0432 0.7489
C 2.0689 -0.5793 1.7414
C 0.9640 -1.0366 0.7796
C 0.2379 -2.0980 2.8814
C -1.9774 1.7183 -0.9255
H 0.1540 0.9409 0.4305
H -0.6014 0.0848 1.7576
C -1.2884 2.8752 -0.6909
C -3.1265 0.3883 -2.5738
H -0.8666 3.2604 0.2236
H -3.5726 -1.1668 -1.0574
C 3.2331 0.7034 -0.0171
H -4.4364 0.3607 -0.8577
C 2.6489 0.7804 1.3987
N -2.0175 2.6397 -3.0775
S -1.1890 3.7416 -2.1641
C 1.6141 -1.1669 -0.6010
H 3.4318 1.0482 2.1098
C 2.2406 0.1581 -1.0476
H 2.8803 -1.3083 1.6481
C -2.3619 1.6479 -2.2887
C 0.5061 -2.3580 1.3937
H 0.8994 -1.5232 -1.3469
H 3.5892 1.6861 -0.3282
C -3.4853 -0.0861 -1.1465
H -0.9320 -0.6884 -1.0334
H 1.3088 -3.0909 1.2869
H 0.4079 -2.9845 3.4865